Calculated positions (Å) and forces (kcal/mol/Å, ±0.2), distorted molecules. Atoms in the order of the SMILES, hydrogens last

**CC(C)(C)[C@H]1C=C[C@@H](CO)C=C1**

Energy above the relaxed shape: 38.8 kcal/mol

30
positions, forces
C -2.435 -0.753 -1.173 17.5 -65.6 15.1
C -1.115 0.081 -1.229 -56.0 -21.7 73.5
C -0.937 0.597 -2.589 56.1 -16.5 -0.7
C -1.331 1.213 -0.210 -7.5 -6.7 -29.8
C 0.042 -0.799 -0.751 -24.0 -26.6 34.5
C 1.295 -0.112 -0.823 71.4 34.0 -17.9
C 2.177 0.026 0.191 40.7 27.2 -39.5
C 1.983 -0.530 1.557 0.7 57.4 8.1
C 2.056 0.733 2.596 -135.6 -112.8 -33.1
O 0.977 1.581 2.336 -5.9 36.9 -0.7
C 0.695 -1.302 1.651 57.7 25.5 56.5
C -0.136 -1.381 0.662 -9.6 13.3 -53.4
H -3.262 -0.237 -1.572 -21.9 22.7 -8.1
H -2.333 -1.665 -1.848 -0.3 20.2 17.3
H -2.772 -1.188 -0.136 21.9 25.2 -41.1
H -1.805 1.016 -2.926 -49.3 37.4 -17.9
H -0.081 1.287 -2.617 -10.4 -3.6 -9.5
H -0.793 -0.254 -3.234 12.9 -5.8 -12.0
H -1.649 0.899 0.759 -1.9 -11.8 14.6
H -0.449 1.773 -0.151 32.7 21.9 9.7
H -2.081 1.880 -0.583 -14.3 9.5 -5.9
H 0.081 -1.661 -1.397 -1.7 -11.4 -14.1
H 1.583 0.300 -1.828 -5.5 -7.9 27.0
H 3.190 0.632 -0.040 -55.7 -34.6 16.0
H 2.831 -1.117 1.806 18.3 -21.0 7.6
H 1.924 0.264 3.540 3.3 -5.7 29.1
H 2.886 1.246 2.557 99.1 59.5 -11.9
H 0.131 1.177 2.108 16.6 -12.7 3.7
H 0.484 -1.724 2.647 -0.9 -2.0 -15.8
H -0.926 -2.011 0.857 -48.1 -24.3 -1.4

**Cc1cccc(/C=C/CN)c1**

Energy above the relaxed shape: 30.0 kcal/mol

24
positions, forces
C -0.616 -0.528 -3.401 -59.8 -81.4 -76.9
C -1.194 -0.278 -2.086 63.6 1.0 25.9
C -2.545 -0.159 -1.864 -5.4 -17.8 -37.6
C -2.991 0.096 -0.599 -11.6 22.0 52.6
C -2.087 0.364 0.458 22.7 -15.3 -42.1
C -0.669 0.274 0.183 -24.9 -8.6 46.1
C 0.281 0.469 1.289 -73.5 34.1 51.5
C 1.567 0.297 1.352 45.7 16.2 17.7
C 2.432 0.637 2.548 -0.2 -78.9 -14.0
N 3.223 -0.713 2.850 4.6 80.2 -23.6
C -0.224 -0.136 -1.041 -26.8 17.0 -39.5
H -1.341 -1.356 -3.998 39.4 46.5 32.8
H 0.351 -0.983 -3.521 11.3 -2.0 18.7
H -0.626 0.279 -4.087 -3.4 27.5 -9.2
H -3.208 -0.373 -2.735 8.2 8.3 22.7
H -4.061 0.167 -0.373 9.9 -2.8 -4.8
H -2.457 0.556 1.450 2.2 3.4 2.8
H -0.194 0.886 2.253 11.8 -15.8 -33.4
H 2.104 -0.014 0.508 17.7 -14.4 -25.2
H 3.211 1.337 2.261 -3.8 5.5 7.6
H 1.762 0.932 3.357 10.9 7.2 3.6
H 3.772 -0.513 3.658 14.0 0.9 13.1
H 2.633 -1.442 3.112 -36.2 -26.5 8.2
H 0.851 -0.139 -1.280 -16.2 -6.4 2.8